Conformers, calculated (gas phase, atoms numbered as in the SMILES, hydrogens last, ±0.4 kJ/mol):

**CO/C(CC=O)=N\CB(O)O**

conformer	shape	energy above the lowest (kJ/mol)
1	C1-O2-C3-C4 -1°; O2-C3-C4-C5 84°; C3-C4-C5-O6 2°; C3-N7-C8-B9 -77°; N7-C8-B9-O10 -173°; hydrogen bond O11-H···O6 2.09 Å	0.00
2	C1-O2-C3-C4 11°; O2-C3-C4-C5 79°; C3-C4-C5-O6 -120°; C3-N7-C8-B9 -180°; N7-C8-B9-O10 -180°; hydrogen bond O11-H···N7 2.13 Å	3.26
3	C1-O2-C3-C4 -3°; O2-C3-C4-C5 85°; C3-C4-C5-O6 1°; C3-N7-C8-B9 -77°; N7-C8-B9-O10 -174°; hydrogen bond O11-H···O6 2.11 Å	10.21

**COc1ccc(BCS)cc1**

conformer	shape	energy above the lowest (kJ/mol)
1	C1-O2-C3-C4 1°; C5-C6-B7-C8 175°; C6-B7-C8-S9 -93°; B7-C8-S9-H20 70°	0.00
2	C1-O2-C3-C4 0°; C5-C6-B7-C8 -7°; C6-B7-C8-S9 -92°; B7-C8-S9-H20 69°	0.66
3	C1-O2-C3-C4 1°; C5-C6-B7-C8 176°; C6-B7-C8-S9 -96°; B7-C8-S9-H20 -76°	2.61
4	C1-O2-C3-C4 179°; C5-C6-B7-C8 174°; C6-B7-C8-S9 -96°; B7-C8-S9-H20 -76°	3.18
5	C1-O2-C3-C4 0°; C5-C6-B7-C8 180°; C6-B7-C8-S9 -180°; B7-C8-S9-H20 -180°	12.32

**O=C(O)C(=O)CO**

conformer	shape	energy above the lowest (kJ/mol)
1	O1-C2-O3-H8 180°; O1-C2-C4-O5 -179°; C2-C4-C6-O7 -180°; C4-C6-O7-H11 -1°; hydrogen bond O3-H···O5 2.07 Å; hydrogen bond O7-H···O5 2.12 Å	0.00
2	O1-C2-O3-H8 0°; O1-C2-C4-O5 -178°; C2-C4-C6-O7 -180°; C4-C6-O7-H11 0°; hydrogen bond O7-H···O5 2.08 Å	6.90
3	O1-C2-O3-H8 0°; O1-C2-C4-O5 -1°; C2-C4-C6-O7 -180°; C4-C6-O7-H11 0°; hydrogen bond O7-H···O5 2.07 Å	12.52
4	O1-C2-O3-H8 180°; O1-C2-C4-O5 -179°; C2-C4-C6-O7 180°; C4-C6-O7-H11 179°; hydrogen bond O3-H···O5 2.04 Å	13.07
5	O1-C2-O3-H8 -1°; O1-C2-C4-O5 -157°; C2-C4-C6-O7 44°; C4-C6-O7-H11 -68°; hydrogen bond O7-H···O1 2.16 Å	14.73